Vibrations, computed (isolated molecules, harmonic)

O=C(O)c1ccnc(CO[C@]2(F)CNC[C@H]2/C=N/O)n1, C11H13FN4O4:

Harmonic vibrations (cm^-1): 5, 24, 34, 58, 65, 83, 122, 151, 160, 164, 180, 199, 217, 263, 306, 321, 362, 371, 392, 406, 426, 442, 468, 514, 521, 556, 604, 635, 660, 664, 714, 734, 753, 774, 798, 815, 845, 890, 912, 950, 956, 960, 977, 1010, 1012, 1018, 1043, 1059, 1080, 1098, 1105, 1132, 1159, 1172, 1181, 1203, 1212, 1252, 1273, 1277, 1286, 1296, 1305, 1316, 1340, 1362, 1381, 1412, 1428, 1451, 1453, 1473, 1489, 1490, 1502, 1507, 1617, 1636, 1700, 1840, 3038, 3041, 3069, 3075, 3087, 3130, 3138, 3149, 3187, 3235, 3517, 3597, 3843
Zero-point energy: 158.9 kcal/mol
Entropy at 298.15 K (vibrations below 60 cm^-1 counted as 60): 578.3 J/(mol K)
Rotational constants (GHz): 0.565, 0.177, 0.143

NC[C@H]1CN1, C3H8N2:

Harmonic vibrations (cm^-1): 113, 242, 290, 392, 496, 786, 858, 886, 910, 958, 965, 1022, 1089, 1123, 1146, 1187, 1240, 1263, 1285, 1331, 1394, 1475, 1506, 1522, 1654, 2995, 3075, 3131, 3158, 3222, 3502, 3526, 3590
Zero-point energy: 73.4 kcal/mol
Entropy at 298.15 K (vibrations below 60 cm^-1 counted as 60): 307.8 J/(mol K)
Rotational constants (GHz): 12.985, 3.390, 3.013

Cl[C@H]1CCC[C@H](c2ccccc2)C1, C12H15Cl:

Harmonic vibrations (cm^-1): 34, 72, 89, 135, 195, 263, 273, 292, 352, 381, 411, 473, 476, 535, 570, 628, 634, 702, 712, 771, 788, 854, 858, 873, 901, 913, 917, 944, 987, 1004, 1005, 1020, 1051, 1057, 1073, 1094, 1113, 1124, 1165, 1172, 1200, 1205, 1233, 1247, 1288, 1301, 1305, 1334, 1342, 1353, 1371, 1380, 1388, 1396, 1410, 1474, 1482, 1488, 1494, 1503, 1533, 1631, 1653, 3018, 3019, 3022, 3042, 3043, 3079, 3090, 3092, 3096, 3104, 3169, 3171, 3186, 3194, 3207
Zero-point energy: 152.2 kcal/mol
Entropy at 298.15 K (vibrations below 60 cm^-1 counted as 60): 440.7 J/(mol K)
Rotational constants (GHz): 1.562, 0.371, 0.340

Cl[C@H]1CCC[C@@H](c2ccccc2)C1, C12H15Cl:

Harmonic vibrations (cm^-1): 32, 72, 92, 144, 208, 237, 272, 300, 318, 346, 411, 438, 480, 497, 540, 621, 628, 711, 763, 772, 796, 857, 867, 871, 891, 922, 937, 958, 987, 992, 1005, 1019, 1051, 1055, 1090, 1096, 1116, 1146, 1164, 1173, 1201, 1206, 1232, 1252, 1282, 1300, 1301, 1323, 1343, 1356, 1368, 1375, 1381, 1389, 1404, 1486, 1488, 1490, 1496, 1508, 1533, 1632, 1653, 3007, 3023, 3028, 3038, 3041, 3071, 3080, 3085, 3097, 3104, 3168, 3171, 3186, 3195, 3208
Zero-point energy: 152.1 kcal/mol
Entropy at 298.15 K (vibrations below 60 cm^-1 counted as 60): 442.9 J/(mol K)
Rotational constants (GHz): 1.461, 0.343, 0.313

C1CNCC[C@H]2SC[C@H]2C1, C8H15NS:

Harmonic vibrations (cm^-1): 88, 145, 197, 221, 243, 262, 313, 372, 390, 450, 481, 522, 574, 704, 721, 745, 791, 813, 843, 888, 906, 924, 985, 998, 1016, 1054, 1070, 1088, 1110, 1132, 1156, 1178, 1195, 1208, 1224, 1249, 1262, 1299, 1322, 1328, 1345, 1351, 1386, 1391, 1398, 1401, 1423, 1472, 1482, 1487, 1493, 1497, 1500, 1512, 2934, 3008, 3022, 3031, 3036, 3040, 3060, 3062, 3067, 3074, 3076, 3084, 3091, 3131, 3569
Zero-point energy: 141.4 kcal/mol
Entropy at 298.15 K (vibrations below 60 cm^-1 counted as 60): 393.8 J/(mol K)
Rotational constants (GHz): 1.932, 0.887, 0.675

C1CNCC[C@H]2SC[C@@H]2C1, C8H15NS:

Harmonic vibrations (cm^-1): 99, 108, 190, 219, 242, 277, 324, 334, 409, 440, 477, 514, 531, 703, 721, 775, 784, 827, 864, 880, 905, 924, 985, 1000, 1017, 1030, 1060, 1103, 1127, 1139, 1148, 1180, 1195, 1208, 1222, 1262, 1272, 1293, 1308, 1314, 1340, 1371, 1381, 1388, 1404, 1406, 1417, 1481, 1482, 1487, 1497, 1499, 1509, 1511, 2942, 3004, 3015, 3026, 3034, 3041, 3054, 3056, 3060, 3063, 3079, 3083, 3102, 3132, 3566
Zero-point energy: 141.3 kcal/mol
Entropy at 298.15 K (vibrations below 60 cm^-1 counted as 60): 395.8 J/(mol K)
Rotational constants (GHz): 1.947, 0.887, 0.676